Relaxed molecules: computed positions (bohr); atoms in the order of the SMILES, hydrogens last

19
C6H10N2O
C -0.561 0.065 -4.332
N 0.806 2.056 -3.020
C 3.402 1.299 -2.526
C -0.479 2.815 -0.718
C -0.730 0.798 1.192
C -0.850 -0.949 2.659
C -0.952 -3.084 4.392
N -2.462 -2.701 6.431
O 0.220 -5.022 4.030
H -0.655 -1.698 -3.242
H -2.478 0.697 -4.731
H 0.380 -0.321 -6.119
H 4.330 0.900 -4.317
H 3.530 -0.389 -1.327
H 4.403 2.841 -1.604
H -2.362 3.500 -1.209
H 0.547 4.391 0.123
H -2.653 -4.108 7.686
H -3.439 -1.094 6.634

Bonds of each atom but hydrogen, with their lengths:
C1: N2 2.748, H10 2.075, H11 2.058, H12 2.056
N2: C1 2.748, C3 2.749, C4 2.743
C3: N2 2.749, H13 2.056, H14 2.074, H15 2.057
C4: N2 2.743, C5 2.789, H16 2.063, H17 2.060
C5: C4 2.789, C6 2.284
C6: C5 2.284, C7 2.752
C7: C6 2.752, N8 2.566, O9 2.294
N8: C7 2.566, H18 1.895, H19 1.892
O9: C7 2.294

Double bond: C7=O9
Triple bond: C5#C6

SMILES: CN(C)CC#CC(N)=O

---

26
C7H13N3O2S
C -3.929 -4.938 -0.422
S -3.628 -2.408 1.738
O -6.007 -1.106 1.800
O -2.566 -3.388 4.037
C -1.361 -0.348 0.317
C -1.309 2.114 1.829
C 0.598 3.937 0.668
C 3.219 2.752 0.516
C 3.178 0.245 -0.901
N 2.461 0.575 -3.600
N 3.880 1.986 -4.791
N 5.066 3.251 -6.053
C 1.249 -1.569 0.222
H -2.149 -5.947 -0.571
H -4.546 -4.207 -2.238
H -5.369 -6.162 0.382
H -2.063 0.014 -1.589
H -3.189 2.945 1.867
H -0.778 1.684 3.777
H -0.030 4.474 -1.223
H 0.679 5.664 1.789
H 4.558 4.042 -0.383
H 3.933 2.384 2.419
H 5.046 -0.633 -0.831
H 1.822 -2.061 2.140
H 1.230 -3.295 -0.900

Bonds of each atom but hydrogen, with their lengths:
C1: S2 3.340, H14 2.052, H15 2.053, H16 2.054
S2: C1 3.340, O3 2.713, O4 2.715, C5 3.377
O3: S2 2.713
O4: S2 2.715
C5: S2 3.377, C6 2.890, C13 2.883, H17 2.063
C6: C5 2.890, C7 2.882, H18 2.056, H19 2.064
C7: C6 2.882, C8 2.880, H20 2.064, H21 2.061
C8: C7 2.880, C9 2.880, H22 2.065, H23 2.066
C9: C8 2.880, N10 2.812, C13 2.876, H24 2.065
N10: C9 2.812, N11 2.329
N11: N10 2.329, N12 2.145
N12: N11 2.145
C13: C5 2.883, C9 2.876, H25 2.061, H26 2.059

Double bonds: S2=O3, S2=O4, N10=N11, N11=N12

SMILES: CS(=O)(=O)[C@H]1CCC[C@H](N=[N+]=[N-])C1

---

20
C6H12N2
C 0.711 3.259 4.803
C 1.310 2.242 2.581
C 1.924 -0.503 2.213
N 0.297 -1.784 0.390
C -2.333 -1.855 1.126
C 0.760 -1.092 -2.127
C -0.975 -0.615 -3.908
N -0.391 0.105 -6.416
H 0.273 5.245 4.990
H 0.657 2.123 6.503
H 1.331 3.410 0.896
H 3.866 -0.709 1.543
H 1.783 -1.493 4.016
H -3.328 -3.226 -0.040
H -3.280 -0.018 0.937
H -2.457 -2.446 3.091
H 2.752 -1.012 -2.603
H -2.973 -0.646 -3.488
H 1.465 -0.100 -6.810
H -1.396 -0.884 -7.700

Bonds of each atom but hydrogen, with their lengths:
C1: C2 2.516, H9 2.042, H10 2.045
C2: C1 2.516, C3 2.837, H11 2.050
C3: C2 2.837, N4 2.759, H12 2.065, H13 2.062
N4: C3 2.759, C5 2.732, C6 2.651
C5: N4 2.732, H14 2.057, H15 2.075, H16 2.056
C6: N4 2.651, C7 2.532, H17 2.050
C7: C6 2.532, N8 2.674, H18 2.042
N8: C7 2.674, H19 1.908, H20 1.907

Double bonds: C1=C2, C6=C7

SMILES: C=CCN(C)/C=C/N

---

25
C7H13NO3Si
C 1.947 -1.793 -3.987
Si -0.529 -0.398 -1.917
C -2.362 -2.849 -0.174
C -2.686 1.603 -3.847
C 1.045 1.806 0.502
C -0.960 3.042 2.103
O -2.490 4.620 1.508
N -0.833 1.970 4.514
C 1.119 0.291 4.789
O 1.499 -1.130 6.533
C 2.758 0.509 2.434
O 3.644 -1.890 1.699
H 3.065 -0.314 -4.890
H 1.060 -2.900 -5.485
H 3.219 -3.010 -2.930
H -3.823 -1.994 1.008
H -1.141 -3.993 1.025
H -3.308 -4.107 -1.507
H -1.635 3.042 -4.883
H -4.083 2.564 -2.682
H -3.675 0.433 -5.228
H 2.009 3.265 -0.587
H -2.144 2.305 5.853
H 4.350 1.740 2.920
H 3.955 -2.814 3.237

Bonds of each atom but hydrogen, with their lengths:
C1: Si2 3.516, H13 2.062, H14 2.063, H15 2.053
Si2: C1 3.516, C3 3.522, C4 3.519, C5 3.631
C3: Si2 3.522, H16 2.065, H17 2.058, H18 2.063
C4: Si2 3.519, H19 2.061, H20 2.057, H21 2.063
C5: Si2 3.631, C6 2.848, C11 2.889, H22 2.060
C6: C5 2.848, O7 2.277, N8 2.642
O7: C6 2.277
N8: C6 2.642, C9 2.589, H23 1.904
C9: N8 2.589, O10 2.281, C11 2.877
O10: C9 2.281
C11: C5 2.889, C9 2.877, O12 2.661, H24 2.070
O12: C11 2.661, H25 1.821

Double bonds: C6=O7, C9=O10

SMILES: C[Si](C)(C)[C@H]1C(=O)NC(=O)[C@H]1O

---

26
C11H12N2O
C -1.896 -2.890 3.511
C -2.521 -0.926 2.058
C -4.350 -1.141 -0.096
C -1.464 1.657 2.508
C 0.543 1.983 4.584
O 0.620 1.699 6.835
N 2.303 2.776 2.863
C 0.651 2.680 0.657
C 1.514 1.004 -1.453
C 0.915 1.593 -3.946
C 1.677 -0.029 -5.865
N 2.977 -2.154 -5.466
C 3.558 -2.695 -3.071
C 2.884 -1.200 -1.021
H -2.691 -4.739 3.155
H -0.627 -2.687 5.101
H -5.038 -3.068 -0.292
H -5.966 0.105 0.204
H -3.469 -0.582 -1.874
H -2.986 3.037 2.709
H 4.047 3.499 3.096
H 0.183 4.546 -0.084
H -0.128 3.294 -4.395
H 1.230 0.400 -7.814
H 4.618 -4.418 -2.774
H 3.415 -1.743 0.873

Bonds of each atom but hydrogen, with their lengths:
C1: C2 2.522, H15 2.044, H16 2.044
C2: C1 2.522, C3 2.834, C4 2.827
C3: C2 2.834, H17 2.056, H18 2.063, H19 2.062
C4: C2 2.827, C5 2.906, C8 2.991, H20 2.064
C5: C4 2.906, O6 2.270, N7 2.586
O6: C5 2.270
N7: C5 2.586, C8 2.758, H21 1.902
C8: C4 2.991, N7 2.758, C9 2.829, H22 2.062
C9: C8 2.829, C10 2.631, C14 2.631
C10: C9 2.631, C11 2.626, H23 2.045
C11: C10 2.626, N12 2.523, H24 2.045
N12: C11 2.523, C13 2.523
C13: N12 2.523, C14 2.625, H25 2.045
C14: C9 2.631, C13 2.625, H26 2.041

Double bonds: C1=C2, C5=O6
Aromatic bonds: C9:C10, C9:C14, C10:C11, C11:N12, N12:C13, C13:C14

SMILES: C=C(C)[C@H]1C(=O)N[C@H]1c1ccncc1

---

19
C8H10O
C -7.033 -0.659 -2.830
C -4.617 0.040 -2.544
C -3.247 -0.290 -0.199
C -0.831 0.412 0.136
C 0.457 0.050 2.596
O -0.566 -0.964 4.385
C 3.166 0.983 2.752
C 4.866 -0.697 1.226
C 6.143 0.050 -0.812
H -8.018 -0.393 -4.596
H -8.065 -1.516 -1.288
H -3.608 0.894 -4.109
H -4.228 -1.149 1.382
H 0.234 1.269 -1.387
H 3.270 2.912 2.027
H 3.706 0.969 4.737
H 5.001 -2.644 1.849
H 6.046 1.981 -1.475
H 7.327 -1.245 -1.855

Bonds of each atom but hydrogen, with their lengths:
C1: C2 2.531, H10 2.040, H11 2.044
C2: C1 2.531, C3 2.736, H12 2.049
C3: C2 2.736, C4 2.538, H13 2.049
C4: C3 2.538, C5 2.800, H14 2.047
C5: C4 2.800, O6 2.297, C7 2.869
O6: C5 2.297
C7: C5 2.869, C8 2.836, H15 2.063, H16 2.057
C8: C7 2.836, C9 2.518, H17 2.049
C9: C8 2.518, H18 2.044, H19 2.041

Double bonds: C1=C2, C3=C4, C5=O6, C8=C9

SMILES: C=C/C=C/C(=O)CC=C